**Bond dissociation enthalpies, calculated (gas phase, 298.15 K, ±2 kJ/mol)**

NCC(CO)NC(=O)c1ccccc1:

bond,radicals formed,bond dissociation enthalpy (kJ/mol)
C-C,[CH2]N + O=C(N[CH]CO)c1ccccc1,334
C-C,NC[CH]NC(=O)c1ccccc1 + [CH2]O,346
C-N,[NH2] (amino radical) + [CH2]C(CO)NC(=O)c1ccccc1,377
C-H,NC[C](CO)NC(=O)c1ccccc1 + [H] (hydrogen atom),386
C-H,NCC([CH]O)NC(=O)c1ccccc1 + [H] (hydrogen atom),396
C-H,N[CH]C(CO)NC(=O)c1ccccc1 + [H] (hydrogen atom),398
C-O,[CH2]C(CN)NC(=O)c1ccccc1 + [OH] (hydroxyl radical),410
C-N,[NH]C(CN)CO + O=[C]c1ccccc1,415
C-N,NC[CH]CO + [NH]C(=O)c1ccccc1,415
C-C,NCC(CO)N[C]=O + [c]1ccccc1 (phenyl radical),424
N-H,[NH]CC(CO)NC(=O)c1ccccc1 + [H] (hydrogen atom),425
O-H,NCC(C[O])NC(=O)c1ccccc1 + [H] (hydrogen atom),450
N-H,NCC(CO)[N]C(=O)c1ccccc1 + [H] (hydrogen atom),450
C-H,NCC(CO)NC(=O)c1[c]cccc1 + [H] (hydrogen atom),464
C-H,NCC(CO)NC(=O)c1c[c]ccc1 + [H] (hydrogen atom),471
C-H,NCC(CO)NC(=O)c1cc[c]cc1 + [H] (hydrogen atom),472

O=C(NCBr)c1cccc(-c2ccccc2)c1:

bond,radicals formed,bond dissociation enthalpy (kJ/mol)
C-Br,[CH2]NC(=O)c1cccc(-c2ccccc2)c1 + [Br] (bromine atom),268
C-N,[NH]C(=O)c1cccc(-c2ccccc2)c1 + [CH2]Br,395
C-H,O=C(N[CH]Br)c1cccc(-c2ccccc2)c1 + [H] (hydrogen atom),400
C-N,O=[C]c1cccc(-c2ccccc2)c1 + [NH]CBr,402
C-C,O=[C]NCBr + [c]1cccc(-c2ccccc2)c1,430
N-H,O=C([N]CBr)c1cccc(-c2ccccc2)c1 + [H] (hydrogen atom),448
C-H,O=C(NCBr)c1[c]c(-c2ccccc2)ccc1 + [H] (hydrogen atom),463
C-H,O=C(NCBr)c1[c]ccc(-c2ccccc2)c1 + [H] (hydrogen atom),465
C-H,O=C(NCBr)c1cccc(-c2[c]cccc2)c1 + [H] (hydrogen atom),470
C-H,O=C(NCBr)c1cccc(-c2c[c]ccc2)c1 + [H] (hydrogen atom),471
C-H,O=C(NCBr)c1cc[c]c(-c2ccccc2)c1 + [H] (hydrogen atom),472
C-H,O=C(NCBr)c1c[c]cc(-c2ccccc2)c1 + [H] (hydrogen atom),473
C-H,O=C(NCBr)c1cccc(-c2cc[c]cc2)c1 + [H] (hydrogen atom),473
C-C,O=C(NCBr)c1c[c]ccc1 + [c]1ccccc1 (phenyl radical),496

COC(=O)c1ccc(OC)cc1[Si](C)(C)C:

bond,radicals formed,bond dissociation enthalpy (kJ/mol)
C-O,COC(=O)c1ccc([O])cc1[Si](C)(C)C + [CH3] (methyl radical),279
C-O,[CH3] (methyl radical) + COc1ccc(C([O])=O)c([Si](C)(C)C)c1,364
C-Si,COC(=O)c1ccc(OC)cc1[Si](C)C + [CH3] (methyl radical),378
C-H,[CH2]Oc1ccc(C(=O)OC)c([Si](C)(C)C)c1 + [H] (hydrogen atom),410
C-O,C[O] (methoxy radical) + COc1ccc([C]=O)c([Si](C)(C)C)c1,413
C-H,[CH2]OC(=O)c1ccc(OC)cc1[Si](C)(C)C + [H] (hydrogen atom),414
C-H,[CH2][Si](C)(C)c1cc(OC)ccc1C(=O)OC + [H] (hydrogen atom),421
C-O,COC(=O)c1cc[c]cc1[Si](C)(C)C + C[O] (methoxy radical),430
C-Si,COC(=O)c1[c]cc(OC)cc1 + C[Si](C)C,432
C-C,CO[C]=O + COc1cc[c]c([Si](C)(C)C)c1,448
C-H,COC(=O)c1ccc(OC)[c]c1[Si](C)(C)C + [H] (hydrogen atom),459
C-H,COC(=O)c1[c]cc(OC)cc1[Si](C)(C)C + [H] (hydrogen atom),471
C-H,COC(=O)c1c[c]c(OC)cc1[Si](C)(C)C + [H] (hydrogen atom),472

NCc1c[nH]c(O)n1:

bond,radicals formed,bond dissociation enthalpy (kJ/mol)
C-N,[NH2] (amino radical) + [CH2]c1c[nH]c(O)n1,308
O-H,NCc1c[nH]c([O])n1 + [H] (hydrogen atom),320
C-H,N[CH]c1c[nH]c(O)n1 + [H] (hydrogen atom),341
N-H,NCC1=C[N]C(O)=N1 + [H] (hydrogen atom),360
N-H,[NH]Cc1c[nH]c(O)n1 + [H] (hydrogen atom),419
C-C,[CH2]N + Oc1n[c]c[nH]1,430
C-O,NCc1c[nH][c]n1 + [OH] (hydroxyl radical),498
C-H,NCc1[c][nH]c(O)n1 + [H] (hydrogen atom),506

COCC(O)(C#N)C[Si](C)(C)C:

bond,radicals formed,bond dissociation enthalpy (kJ/mol)
C-C,[CH2]OC + C[Si](C)(C)C[C](O)C#N,309
C-C,COC[C](O)C#N + [CH2][Si](C)(C)C,324
C-O,[CH3] (methyl radical) + C[Si](C)(C)CC(O)(C#N)C[O],356
C-O,COC[C](C#N)C[Si](C)(C)C + [OH] (hydroxyl radical),357
C-O,C[O] (methoxy radical) + [CH2]C(O)(C#N)C[Si](C)(C)C,371
C-Si,COCC(O)(C#N)C[Si](C)C + [CH3] (methyl radical),391
C-Si,[CH2]C(O)(C#N)COC + C[Si](C)C,393
C-H,CO[CH]C(O)(C#N)C[Si](C)(C)C + [H] (hydrogen atom),406
C-H,[CH2]OCC(O)(C#N)C[Si](C)(C)C + [H] (hydrogen atom),407
C-H,COCC(O)(C#N)[CH][Si](C)(C)C + [H] (hydrogen atom),414
C-H,[CH2][Si](C)(C)CC(O)(C#N)COC + [H] (hydrogen atom),424
O-H,COCC([O])(C#N)C[Si](C)(C)C + [H] (hydrogen atom),455
C-C,COC[C](O)C[Si](C)(C)C + [C]#N,469

CC(=O)OCNC(=O)NCN(C)C:

bond,radicals formed,bond dissociation enthalpy (kJ/mol)
C-N,[CH2]NC(=O)NCOC(C)=O + C[N]C,315
C-N,C[N]CNC(=O)NCOC(C)=O + [CH3] (methyl radical),329
C-O,CC([O])=O + [CH2]NC(=O)NCN(C)C,352
C-N,CC(=O)OCNC([NH])=O + [CH2]N(C)C,358
C-H,CC(=O)OCNC(=O)N[CH]N(C)C + [H] (hydrogen atom),377
C-H,[CH2]N(C)CNC(=O)NCOC(C)=O + [H] (hydrogen atom),381
C-C,[CH3] (methyl radical) + CN(C)CNC(=O)NCO[C]=O,390
C-N,[CH2]OC(C)=O + CN(C)CNC([NH])=O,392
C-N,CC(=O)OCN[C]=O + CN(C)C[NH],398
C-N,CC(=O)OC[NH] + CN(C)CN[C]=O,399
C-H,[CH2]C(=O)OCNC(=O)NCN(C)C + [H] (hydrogen atom),400
C-H,CC(=O)O[CH]NC(=O)NCN(C)C + [H] (hydrogen atom),405
C-O,C[C]=O (acetyl radical) + CN(C)CNC(=O)NC[O],410
N-H,CC(=O)OCNC(=O)[N]CN(C)C + [H] (hydrogen atom),434
N-H,CC(=O)OC[N]C(=O)NCN(C)C + [H] (hydrogen atom),437

Cc1ccc(C(F)(F)F)[nH]1:

bond,radicals formed,bond dissociation enthalpy (kJ/mol)
C-H,[CH2]c1ccc(C(F)(F)F)[nH]1 + [H] (hydrogen atom),366
N-H,CC1=CC=C(C(F)(F)F)[N]1 + [H] (hydrogen atom),391
C-C,[CH3] (methyl radical) + FC(F)(F)c1cc[c][nH]1,467
C-C,Cc1cc[c][nH]1 + F[C](F)F,492
C-F,Cc1ccc([C](F)F)[nH]1 + [F] (fluorine atom),497
C-H,Cc1[c]cc(C(F)(F)F)[nH]1 + [H] (hydrogen atom),501
C-H,Cc1c[c]c(C(F)(F)F)[nH]1 + [H] (hydrogen atom),503

NC(=O)c1cncc(C2CC2)c1:

bond,radicals formed,bond dissociation enthalpy (kJ/mol)
C-H,NC(=O)c1cncc([C]2CC2)c1 + [H] (hydrogen atom),412
C-N,[NH2] (amino radical) + O=[C]c1cncc(C2CC2)c1,413
C-C,N[C]=O + [c]1cncc(C2CC2)c1,422
C-H,NC(=O)c1[c]ncc(C2CC2)c1 + [H] (hydrogen atom),439
C-H,NC(=O)c1cn[c]c(C2CC2)c1 + [H] (hydrogen atom),447
C-H,NC(=O)c1cncc(C2[CH]C2)c1 + [H] (hydrogen atom),454
C-H,NC(=O)c1[c]c(C2CC2)cnc1 + [H] (hydrogen atom),464
N-H,[NH]C(=O)c1cncc(C2CC2)c1 + [H] (hydrogen atom),470
C-C,NC(=O)c1c[c]cnc1 + [CH]1CC1,477